A distorted molecule: computed positions (Å), displacements from the relaxed shape (Å), forces (eV/Å, ±0.009) and work on the way back, half of force times distance (eV); atoms in the order of the SMILES, hydrogens last

## C#C/C=C\C=C/CC

18
positions, displacements, forces, work
C -2.27 -1.15 -3.47 -0.02 -0.01 0.00 1.03 -0.87 5.17 0.01
C -2.02 -1.37 -2.24 -0.03 -0.01 0.07 -1.30 1.42 -7.13 0.24
C -1.73 -1.64 -0.94 -0.03 0.00 0.00 1.20 0.05 2.20 0.02
C -0.75 -1.03 -0.20 0.00 -0.01 0.02 -0.55 0.21 -1.37 0.01
C 0.08 0.02 -0.75 -0.02 -0.01 -0.01 1.03 0.66 0.97 0.02
C 1.09 0.64 -0.03 0.01 -0.01 0.03 -1.58 0.08 -3.30 0.06
C 1.48 0.40 1.31 -0.01 0.00 -0.05 1.48 -1.08 3.03 0.08
C 1.16 1.60 2.24 0.02 0.01 -0.02 -0.77 -1.05 -0.44 0.01
H -2.49 -0.93 -4.48 -0.01 0.02 0.01 -0.08 0.03 -0.28 0.00
H -2.28 -2.42 -0.49 0.02 -0.01 -0.01 -0.50 -0.59 0.50 0.00
H -0.63 -1.32 0.82 -0.01 0.01 0.02 0.12 -0.17 0.41 0.00
H -0.10 0.36 -1.78 -0.02 0.03 -0.02 0.01 -0.26 0.42 0.01
H 1.61 1.44 -0.56 -0.02 0.00 0.01 -0.11 -0.25 0.22 0.00
H 1.02 -0.54 1.76 -0.01 -0.04 0.01 0.54 1.12 -0.57 0.03
H 2.61 0.24 1.35 0.04 0.00 -0.04 -1.22 0.08 -0.05 0.02
H 1.51 1.40 3.24 0.02 -0.02 -0.04 0.37 0.06 0.41 0.01
H 0.08 1.71 2.31 0.02 -0.03 0.02 0.05 0.14 -0.09 0.00
H 1.58 2.51 1.86 -0.02 0.01 -0.03 0.29 0.42 -0.11 0.00

Sum of the work: 0.51 eV. Energy above the relaxed shape: 0.48 eV